Bond strengths of C=Cc1cscc1OC, computed (gas phase, 298.15 K, ±0.5 kcal/mol):

| bond | radicals formed | bond dissociation enthalpy (kcal/mol) |
| --- | --- | --- |
| C-O | C=Cc1cscc1[O] + [CH3] (methyl radical) | 60.0 |
| C-H | [CH2]Oc1cscc1C=C + [H] (hydrogen atom) | 98.3 |
| C-O | C=Cc1[c]csc1 + C[O] (methoxy radical) | 102.2 |
| C-H | C=[C]c1cscc1OC + [H] (hydrogen atom) | 104.3 |
| C-H | [CH]=Cc1cscc1OC + [H] (hydrogen atom) | 111.7 |
| C-H | C=Cc1[c]scc1OC + [H] (hydrogen atom) | 117.8 |
| C-H | C=Cc1cs[c]c1OC + [H] (hydrogen atom) | 118.2 |
| C-C | [CH]=C (vinyl radical) + COc1[c]csc1 | 120.1 |